Conformers of C[C@H](CCC=O)Cc1ccccc1, computed (isolated molecules, atoms numbered as in the SMILES, hydrogens last, ±0.1 kcal/mol)

conformer	shape	relative energy (kcal/mol)
1	C1-C2-C3-C4 68°; C2-C3-C4-C5 70°; C3-C4-C5-O6 5°; C1-C2-C7-C8 -63°; C2-C7-C8-C9 108°	0.00
2	C1-C2-C3-C4 171°; C2-C3-C4-C5 -63°; C3-C4-C5-O6 -9°; C1-C2-C7-C8 -170°; C2-C7-C8-C9 53°	0.19
3	C1-C2-C3-C4 63°; C2-C3-C4-C5 62°; C3-C4-C5-O6 -123°; C1-C2-C7-C8 -173°; C2-C7-C8-C9 -109°	0.21
4	C1-C2-C3-C4 171°; C2-C3-C4-C5 -175°; C3-C4-C5-O6 -1°; C1-C2-C7-C8 -62°; C2-C7-C8-C9 -72°	0.37
5	C1-C2-C3-C4 172°; C2-C3-C4-C5 -69°; C3-C4-C5-O6 -6°; C1-C2-C7-C8 -61°; C2-C7-C8-C9 -67°	0.39